## Computed dissociation curves of O=C[O-] (formate) and c1ccoc1 (furan), O···H (gas phase, molecules kept rigid in the shapes that they have in contact, zero with the same shapes far apart, from a machine-learned potential, ±0.004 eV)

| distance (Å) | energy (eV) |
| --- | --- |
| 1.70 | -0.297 |
| 1.90 | -0.466 |
| 2.10 | -0.504 |
| 2.30 | -0.483 |
| 2.50 | -0.439 |
| 2.80 | -0.364 |
| 3.10 | -0.297 |
| 3.60 | -0.211 |
| 4.10 | -0.153 |
| 5.10 | -0.084 |
| 6.10 | -0.050 |
| 8.10 | -0.024 |